Conformers, calculated (gas phase, atoms numbered as in the SMILES, hydrogens last, ±0.004 eV)

**c1ccc2cc(Sc3c[nH]cn3)ccc2c1**

| conformer | shape | ΔE (eV) |
| --- | --- | --- |
| 1 | C5-C6-S7-C8 -4°; C6-S7-C8-C9 -104° | 0.000 |
| 2 | C5-C6-S7-C8 -140°; C6-S7-C8-C9 100° | 0.010 |
| 3 | C5-C6-S7-C8 -120°; C6-S7-C8-C9 18° | 0.048 |

**c1ccc2cc3c(cc2c1)CCCC3**

| conformer | shape | ΔE (eV) |
| --- | --- | --- |
| 1 | differs in other angles | 0.000 |
| 2 | differs in other angles | 0.069 |

**c1ccc2nc(CNc3cccc4ncncc34)ccc2c1**

| conformer | shape | ΔE (eV) |
| --- | --- | --- |
| 1 | N5-C6-C7-N8 14°; C6-C7-N8-C9 -166°; C7-N8-C9-C10 -12°; hydrogen bond N8-H···N5 2.12 Å | 0.000 |
| 2 | N5-C6-C7-N8 148°; C6-C7-N8-C9 -76°; C7-N8-C9-C10 10° | 0.068 |
| 3 | N5-C6-C7-N8 -145°; C6-C7-N8-C9 59°; C7-N8-C9-C10 13° | 0.094 |
| 4 | N5-C6-C7-N8 -118°; C6-C7-N8-C9 179°; C7-N8-C9-C10 10° | 0.119 |
| 5 | N5-C6-C7-N8 95°; C6-C7-N8-C9 -179°; C7-N8-C9-C10 -10° | 0.119 |

**c1ccc2nc(CNc3ncc[nH]3)nnc2c1**

| conformer | shape | ΔE (eV) |
| --- | --- | --- |
| 1 | N5-C6-C7-N8 113°; C6-C7-N8-C9 100°; C7-N8-C9-N10 136°; hydrogen bond N13-H···N14 2.09 Å | 0.000 |
| 2 | N5-C6-C7-N8 -150°; C6-C7-N8-C9 65°; C7-N8-C9-N10 7° | 0.043 |
| 3 | N5-C6-C7-N8 72°; C6-C7-N8-C9 -96°; C7-N8-C9-N10 -141°; hydrogen bond N13-H···N5 2.10 Å | 0.043 |
| 4 | N5-C6-C7-N8 151°; C6-C7-N8-C9 171°; C7-N8-C9-N10 7° | 0.065 |
| 5 | N5-C6-C7-N8 -102°; C6-C7-N8-C9 62°; C7-N8-C9-N10 -168° | 0.065 |

**c1ccc2nc(CO[C@@H]3CCCOC3)ncc2c1**

| conformer | shape | ΔE (eV) |
| --- | --- | --- |
| 1 | N5-C6-C7-O8 105°; C6-C7-O8-C9 -67°; C7-O8-C9-C10 -137°; O8 on C9 equatorial | 0.000 |
| 2 | N5-C6-C7-O8 113°; C6-C7-O8-C9 -70°; C7-O8-C9-C10 -145°; O8 on C9 equatorial | 0.004 |
| 3 | N5-C6-C7-O8 -119°; C6-C7-O8-C9 73°; C7-O8-C9-C10 -89°; O8 on C9 equatorial | 0.010 |
| 4 | N5-C6-C7-O8 -125°; C6-C7-O8-C9 78°; C7-O8-C9-C10 -81°; O8 on C9 equatorial | 0.016 |
| 5 | N5-C6-C7-O8 -90°; C6-C7-O8-C9 -65°; C7-O8-C9-C10 -62°; O8 on C9 equatorial | 0.018 |

**c1ccc2nc(COc3nnns3)ccc2c1**

| conformer | shape | ΔE (eV) |
| --- | --- | --- |
| 1 | N5-C6-C7-O8 85°; C6-C7-O8-C9 84°; C7-O8-C9-N10 2° | 0.000 |
| 2 | N5-C6-C7-O8 82°; C6-C7-O8-C9 83°; C7-O8-C9-N10 4° | 0.000 |
| 3 | N5-C6-C7-O8 172°; C6-C7-O8-C9 -78°; C7-O8-C9-N10 1° | 0.014 |
| 4 | N5-C6-C7-O8 124°; C6-C7-O8-C9 177°; C7-O8-C9-N10 -1° | 0.017 |
| 5 | N5-C6-C7-O8 41°; C6-C7-O8-C9 66°; C7-O8-C9-N10 8° | 0.025 |